Enthalpies of isomers (computed, gas phase, 298.15 K):

C8H13N (±1.7 kJ/mol)

isomer	ΔH relative to the lowest isomer listed (kJ/mol)
C#CN1CC[C@H](CC)C1	71.6
C#CC1CCN(C)CC1	47.7
C=C[C@H]1CCN(C=C)C1	0.0

C9H7ClO (±2 kJ/mol)

isomer	ΔH relative to the lowest isomer listed (kJ/mol)
C#CCOc1cccc(Cl)c1	193.4
C#Cc1cccc(OCCl)c1	171.0
O=C1C[C@H]1c1ccc(Cl)cc1	134.9
O=C/C=C/c1ccc(Cl)cc1	31.6
Cc1ccc2cc(Cl)oc2c1	0.0

C6H10FNO (±1.7 kJ/mol)

isomer	ΔH relative to the lowest isomer listed (kJ/mol)
CN(/C=C/[C@H]1CO1)CF	151.4
C=CO[C@H](/C=C/F)CN	125.9
C=C[C@H](N)O/C=C/CF	105.9
C=CO[C@H](F)/C=C/CN	102.7
C=C[C@H](CF)N/C=C\O	101.0
CN(/C=C/CF)CC=O	88.1
NCC/C=C/C(=O)CF	41.7
NCCC(=O)/C=C/CF	29.0
C=CCN(C)C(=O)CF	28.5
O=C(CF)NCC1CC1	9.4
O=C(CC1CC1)NCF	3.3
C=CCC(=O)N(C)CF	0.0

C15H20N4O3 (±4 kJ/mol)

isomer	ΔH relative to the lowest isomer listed (kJ/mol)
O=C(Cc1ccnnn1)[C@H]1CCC[C@H]2CCC[C@@H]([N+](=O)[O-])[C@@H]21	460.9
C[C@H](Oc1ncc2nonc2n1)O[C@H]1CCC[C@@H]2CCC[C@@H]21	350.5
O=C(Nc1cccnc1[N+](=O)[O-])[C@]12CCCNC[C@H]1CCC2	326.2
NCc1nc(CCO)oc1[C@H](CNN)C(=O)c1ccccc1	235.6
CCN1CN[C@H]2C[C@@H](NC(=O)c3cccnc3C(=O)OC)[C@H]21	180.5
COCN(C)c1cnc2nc(C(C)C)cc(C(=O)OC)c2n1	138.3
COc1cc(CO)cc(C(=O)Nc2ncnn2C(C)(C)C)c1	118.2
CC(=O)N[C@H]1CC[C@H]2CC[C@@H](OC(=O)c3ncnc(C)n3)[C@H]21	0.0